## Conformers (computed, gas phase, atoms numbered as in the SMILES, hydrogens last, ±0.1 kcal/mol)

### COc1ccc(/C=C/[C@H]2C[C@H]2C=O)cc1

conformer: shape, energy above the lowest (kcal/mol)
1: C1-O2-C3-C4 -179°; C5-C6-C7-C8 170°; C7-C8-C9-C10 150°; C10-C11-C12-O13 18°, 0.00
2: C1-O2-C3-C4 -1°; C5-C6-C7-C8 179°; C7-C8-C9-C10 -114°; C10-C11-C12-O13 -152°, 2.23
3: C1-O2-C3-C4 -179°; C5-C6-C7-C8 14°; C7-C8-C9-C10 -113°; C10-C11-C12-O13 -152°, 2.26
4: C1-O2-C3-C4 180°; C5-C6-C7-C8 -168°; C7-C8-C9-C10 -115°; C10-C11-C12-O13 -151°, 2.52

### COc1ccc(/C=C/[C@H]2C[C@@H]2C=O)cc1

1: C1-O2-C3-C4 -180°; C5-C6-C7-C8 4°; C7-C8-C9-C10 152°; C10-C11-C12-O13 -27°, 0.00
2: C1-O2-C3-C4 0°; C5-C6-C7-C8 -170°; C7-C8-C9-C10 21°; C10-C11-C12-O13 -29°, 0.89
3: C1-O2-C3-C4 179°; C5-C6-C7-C8 162°; C7-C8-C9-C10 -93°; C10-C11-C12-O13 -31°, 1.72